# Computed enthalpies of isomers (gas phase, 298.15 K)

## C15H19N3OS (±0.9 kcal/mol)

isomer: ΔH relative to the lowest isomer listed (kcal/mol)
C[C@@]12CCO[C@]1(C#Cn1nc3c(n1)CCCC3)CCS2: 45.5
COc1csc([C@@H](N)CC[C@@H]2CCc3nnccc32)c1: 19.4
N#C[C@@]12CCNC[C@@H]1[C@@H](S)[C@@]2(O)CCc1ccccn1: 0.0

## C6H9BrO2 (±0.19 kcal/mol)

O=CC[C@@H](CBr)[C@H]1CO1: 0.1
O=CC[C@@H](CBr)[C@@H]1CO1: 0.0

## C13H22N2O2S2Si (±0.3 kcal/mol)

C[Si](C)(C)[C@@H]1NCC[C@@]1(/C=N\c1cccs1)S(C)(=O)=O: 10.2
C[Si](C)(C)[C@@H]1NCC[C@]1(/C=N\c1cccs1)S(C)(=O)=O: 8.3
C[Si](C)(C)[C@@H]1NCC[C@@]1(/C=N/c1cccs1)S(C)(=O)=O: 0.3
C[Si](C)(C)[C@@H]1NCC[C@]1(/C=N/c1cccs1)S(C)(=O)=O: 0.0

## C13H20N2O (±0.3 kcal/mol)

c1n[nH]cc1O[C@@H]1CC[C@@H]2CCCC[C@@H]2C1: 8.5
c1n[nH]cc1O[C@@H]1CC[C@H]2CCCC[C@H]2C1: 2.8
c1n[nH]cc1O[C@@H]1CC[C@@H]2CCCC[C@H]2C1: 0.0
c1n[nH]cc1O[C@@H]1CC[C@H]2CCCC[C@@H]2C1: 0.0

## C9H16F2O (±0.2 kcal/mol)

CCO[C@@H]1CCC[C@H](C(F)F)C1: 0.2
CCO[C@@H]1CCC[C@@H](C(F)F)C1: 0.0

## C7H11NO4 (±0.2 kcal/mol)

COC[C@@H](O)/C=C\C(=O)C(N)=O: 1.8
COC[C@@H](O)/C=C/C(=O)C(N)=O: 0.0

## C12H10F4O (±0.3 kcal/mol)

C=C(F)CO/C=C/c1ccc(C(F)(F)F)cc1: 0.4
C=C(F)CO/C=C\c1ccc(C(F)(F)F)cc1: 0.0

## C9H14N2O (±0.5 kcal/mol)

C=C[C@@H](CC#N)N/C=C\COC: 42.1
CN(CC#N)C(=O)CC1CCC1: 16.4
CN(CCC#N)C(=O)CC1CC1: 14.9
C=CCCN(C)C(=O)CCC#N: 8.0
C=C(C)CC(=O)N(C)CCC#N: 4.7
CC(C)(C)/C=N/C(=O)CCC#N: 0.0